Calculated positions (Å), molecules relaxed and distorted. Atoms in the order of the SMILES, hydrogens last

## COC(=O)CCC(=O)OC(C)=O

Relaxed:
C1: at (-2.185, 2.588, -1.115)
O2: at (-2.225, 1.171, -1.324)
C3: at (-1.079, 0.537, -1.064)
O4: at (-0.071, 1.095, -0.700)
C5: at (-1.206, -0.948, -1.277)
C6: at (0.118, -1.643, -1.030)
C7: at (0.555, -1.451, 0.397)
O8: at (-0.189, -1.328, 1.331)
O9: at (1.906, -1.499, 0.509)
C10: at (2.530, -1.041, 1.679)
C11: at (1.986, 0.225, 2.265)
O12: at (3.488, -1.635, 2.060)
H13: at (-1.933, 2.808, -0.082)
H14: at (-3.181, 2.943, -1.352)
H15: at (-1.448, 3.044, -1.770)
H16: at (-1.971, -1.316, -0.595)
H17: at (-1.564, -1.126, -2.290)
H18: at (0.021, -2.715, -1.201)
H19: at (0.898, -1.271, -1.690)
H20: at (1.564, 0.864, 1.494)
H21: at (2.796, 0.722, 2.789)
H22: at (1.194, -0.024, 2.967)

120.5 kcal/mol higher:
C1: at (-2.105, 2.477, -1.157)
O2: at (-2.325, 1.280, -1.236)
C3: at (-1.162, 0.545, -1.108)
O4: at (-0.095, 1.127, -0.788)
C5: at (-1.134, -0.939, -1.288)
C6: at (0.096, -1.598, -0.997)
C7: at (0.555, -1.389, 0.480)
O8: at (-0.101, -1.343, 1.275)
O9: at (1.938, -1.440, 0.608)
C10: at (2.549, -1.065, 1.778)
C11: at (1.999, 0.141, 2.264)
O12: at (3.594, -1.672, 2.146)
H13: at (-2.042, 2.859, 0.061)
H14: at (-3.145, 2.937, -1.423)
H15: at (-1.282, 3.069, -1.797)
H16: at (-1.902, -1.349, -0.622)
H17: at (-1.631, -1.123, -2.207)
H18: at (0.102, -2.786, -1.196)
H19: at (0.876, -1.165, -1.787)
H20: at (1.614, 0.904, 1.414)
H21: at (2.838, 0.697, 2.797)
H22: at (1.217, -0.009, 2.925)

## O=COCc1ccc(C(F)(F)F)cc1

Relaxed:
O1: at (-3.572, -0.430, -0.152)
C2: at (-3.338, -0.792, 0.968)
O3: at (-2.492, -0.204, 1.820)
C4: at (-1.802, 0.958, 1.305)
C5: at (-0.567, 0.564, 0.550)
C6: at (-0.588, 0.438, -0.836)
C7: at (0.557, 0.053, -1.523)
C8: at (1.725, -0.209, -0.819)
C9: at (2.983, -0.580, -1.547)
F10: at (3.681, -1.512, -0.888)
F11: at (2.738, -1.058, -2.770)
F12: at (3.796, 0.477, -1.695)
C13: at (1.760, -0.085, 0.566)
C14: at (0.614, 0.302, 1.245)
H15: at (-3.795, -1.659, 1.452)
H16: at (-1.550, 1.532, 2.191)
H17: at (-2.485, 1.524, 0.677)
H18: at (-1.508, 0.624, -1.373)
H19: at (0.539, -0.049, -2.599)
H20: at (2.673, -0.292, 1.105)
H21: at (0.633, 0.399, 2.322)

8.1 kcal/mol higher:
O1: at (-3.601, -0.403, -0.152)
C2: at (-3.328, -0.784, 0.958)
O3: at (-2.464, -0.191, 1.806)
C4: at (-1.779, 0.976, 1.269)
C5: at (-0.602, 0.533, 0.578)
C6: at (-0.618, 0.483, -0.843)
C7: at (0.550, 0.037, -1.498)
C8: at (1.729, -0.227, -0.824)
C9: at (2.994, -0.586, -1.535)
F10: at (3.716, -1.510, -0.911)
F11: at (2.753, -1.050, -2.740)
F12: at (3.803, 0.509, -1.728)
C13: at (1.745, -0.063, 0.569)
C14: at (0.598, 0.283, 1.233)
H15: at (-3.787, -1.662, 1.466)
H16: at (-1.546, 1.547, 2.183)
H17: at (-2.508, 1.512, 0.674)
H18: at (-1.542, 0.646, -1.355)
H19: at (0.545, -0.068, -2.635)
H20: at (2.644, -0.292, 1.091)
H21: at (0.673, 0.386, 2.287)

## O=N[C@@H](Cc1ccncc1)[N+](=O)[O-]

13.1 kcal/mol higher:
O1: at (3.825, 0.320, 0.303)
N2: at (3.180, 0.589, -0.704)
C3: at (1.802, -0.024, -0.580)
C4: at (0.967, 0.742, 0.438)
C5: at (-0.377, 0.189, 0.581)
C6: at (-0.653, -1.016, 1.354)
C7: at (-1.958, -1.478, 1.348)
N8: at (-2.990, -0.909, 0.704)
C9: at (-2.758, 0.171, -0.013)
C10: at (-1.481, 0.755, -0.134)
N11: at (1.252, 0.258, -2.002)
O12: at (0.899, 1.391, -2.280)
O13: at (1.076, -0.781, -2.654)
H14: at (1.861, -1.048, -0.438)
H15: at (0.979, 1.801, 0.215)
H16: at (1.519, 0.633, 1.419)
H17: at (0.088, -1.490, 1.863)
H18: at (-2.170, -2.347, 1.956)
H19: at (-3.558, 0.607, -0.536)
H20: at (-1.326, 1.679, -0.728)

Relaxed:
O1: at (3.812, 0.317, 0.286)
N2: at (3.176, 0.596, -0.692)
C3: at (1.785, 0.014, -0.610)
C4: at (0.978, 0.736, 0.455)
C5: at (-0.414, 0.177, 0.559)
C6: at (-0.674, -0.965, 1.311)
C7: at (-1.966, -1.467, 1.350)
N8: at (-2.996, -0.917, 0.699)
C9: at (-2.738, 0.176, -0.019)
C10: at (-1.478, 0.757, -0.122)
N11: at (1.194, 0.213, -1.965)
O12: at (0.924, 1.360, -2.283)
O13: at (1.045, -0.780, -2.656)
H14: at (1.862, -1.058, -0.449)
H15: at (0.958, 1.796, 0.213)
H16: at (1.519, 0.600, 1.392)
H17: at (0.116, -1.456, 1.866)
H18: at (-2.191, -2.352, 1.932)
H19: at (-3.579, 0.612, -0.541)
H20: at (-1.333, 1.643, -0.725)

## COC/C(=N\O)[Si](C)(C)C

Relaxed:
C1: at (-0.427, -0.675, 3.181)
O2: at (-0.308, -0.347, 1.816)
C3: at (0.896, -0.843, 1.272)
C4: at (0.961, -0.457, -0.176)
N5: at (1.964, -0.785, -0.904)
O6: at (2.920, -1.514, -0.156)
Si7: at (-0.396, 0.518, -1.071)
C8: at (0.154, 0.741, -2.836)
C9: at (-0.602, 2.177, -0.246)
C10: at (-1.984, -0.458, -1.009)
H11: at (-1.371, -0.266, 3.530)
H12: at (-0.427, -1.759, 3.326)
H13: at (0.391, -0.242, 3.762)
H14: at (1.762, -0.434, 1.806)
H15: at (0.947, -1.934, 1.367)
H16: at (3.599, -1.687, -0.811)
H17: at (0.310, -0.219, -3.325)
H18: at (1.091, 1.296, -2.888)
H19: at (-0.602, 1.293, -3.397)
H20: at (0.326, 2.750, -0.283)
H21: at (-0.889, 2.056, 0.797)
H22: at (-1.374, 2.760, -0.753)
H23: at (-2.309, -0.604, 0.019)
H24: at (-1.860, -1.438, -1.472)
H25: at (-2.773, 0.069, -1.549)

30.1 kcal/mol higher:
C1: at (-0.397, -0.735, 3.187)
O2: at (-0.315, -0.322, 1.789)
C3: at (0.869, -0.805, 1.318)
C4: at (0.989, -0.455, -0.270)
N5: at (1.973, -0.782, -0.882)
O6: at (2.853, -1.559, -0.140)
Si7: at (-0.355, 0.511, -1.057)
C8: at (0.169, 0.684, -2.835)
C9: at (-0.608, 2.156, -0.179)
C10: at (-1.961, -0.429, -1.052)
H11: at (-1.305, -0.203, 3.485)
H12: at (-0.397, -1.754, 3.296)
H13: at (0.361, -0.224, 3.738)
H14: at (1.738, -0.427, 1.850)
H15: at (0.867, -1.965, 1.430)
H16: at (3.617, -1.684, -0.835)
H17: at (0.326, -0.225, -3.244)
H18: at (1.085, 1.295, -2.855)
H19: at (-0.626, 1.238, -3.411)
H20: at (0.340, 2.761, -0.322)
H21: at (-0.838, 2.047, 0.823)
H22: at (-1.405, 2.711, -0.716)
H23: at (-2.261, -0.561, 0.013)
H24: at (-1.903, -1.387, -1.541)
H25: at (-2.795, 0.069, -1.523)

## C=C[C@@H](COC)O/C=C\C(F)F

Relaxed:
C1: at (-0.313, -3.109, -1.597)
C2: at (0.139, -1.866, -1.464)
C3: at (-0.045, -1.052, -0.225)
C4: at (1.277, -0.825, 0.482)
O5: at (1.022, -0.165, 1.698)
C6: at (2.215, 0.211, 2.351)
O7: at (-0.606, 0.200, -0.632)
C8: at (-1.318, 0.872, 0.305)
C9: at (-1.856, 2.067, 0.057)
C10: at (-1.707, 2.766, -1.238)
F11: at (-2.931, 3.131, -1.722)
F12: at (-1.006, 3.929, -1.082)
H13: at (-0.872, -3.592, -0.806)
H14: at (-0.143, -3.675, -2.502)
H15: at (0.685, -1.387, -2.268)
H16: at (-0.734, -1.555, 0.458)
H17: at (1.928, -0.218, -0.159)
H18: at (1.764, -1.791, 0.658)
H19: at (1.934, 0.720, 3.269)
H20: at (2.824, -0.664, 2.594)
H21: at (2.804, 0.889, 1.728)
H22: at (-1.426, 0.383, 1.262)
H23: at (-2.426, 2.560, 0.829)
H24: at (-1.206, 2.173, -1.997)

62.7 kcal/mol higher:
C1: at (-0.276, -3.040, -1.637)
C2: at (0.120, -1.906, -1.425)
C3: at (-0.018, -1.030, -0.219)
C4: at (1.325, -0.901, 0.482)
O5: at (0.959, -0.204, 1.716)
C6: at (2.209, 0.251, 2.352)
O7: at (-0.622, 0.161, -0.553)
C8: at (-1.238, 0.844, 0.294)
C9: at (-1.846, 2.055, 0.036)
C10: at (-1.725, 2.779, -1.282)
F11: at (-2.866, 3.110, -1.746)
F12: at (-1.039, 3.940, -1.143)
H13: at (-0.863, -3.620, -0.761)
H14: at (-0.152, -3.666, -2.508)
H15: at (0.745, -1.357, -2.300)
H16: at (-0.720, -1.598, 0.402)
H17: at (1.943, -0.179, -0.179)
H18: at (1.703, -1.748, 0.645)
H19: at (2.032, 0.710, 3.217)
H20: at (2.816, -0.602, 2.532)
H21: at (2.856, 0.865, 1.821)
H22: at (-1.405, 0.378, 1.229)
H23: at (-2.427, 2.598, 0.846)
H24: at (-1.198, 2.164, -2.080)

## C[Si](C)(C)C[C@@](N)(C#N)CC(=O)O

3.4 kcal/mol higher:
C1: at (0.063, 2.702, 1.217)
Si2: at (-0.517, 1.416, -0.004)
C3: at (0.428, 1.587, -1.602)
C4: at (-2.345, 1.608, -0.316)
C5: at (-0.203, -0.244, 0.878)
C6: at (-0.128, -1.563, 0.103)
N7: at (-0.012, -2.678, 1.062)
C8: at (-1.340, -1.726, -0.731)
N9: at (-2.285, -1.882, -1.380)
C10: at (1.094, -1.635, -0.828)
C11: at (2.410, -1.310, -0.135)
O12: at (3.222, -0.569, -0.617)
O13: at (2.618, -1.920, 1.037)
H14: at (-0.157, 3.707, 0.856)
H15: at (-0.430, 2.581, 2.183)
H16: at (1.139, 2.631, 1.378)
H17: at (1.488, 1.357, -1.485)
H18: at (0.019, 0.950, -2.389)
H19: at (0.351, 2.536, -1.922)
H20: at (-2.731, 0.834, -0.979)
H21: at (-2.545, 2.577, -0.779)
H22: at (-2.910, 1.566, 0.616)
H23: at (-1.006, -0.332, 1.617)
H24: at (0.725, -0.150, 1.451)
H25: at (-0.695, -2.577, 1.802)
H26: at (-0.189, -3.565, 0.603)
H27: at (0.986, -0.949, -1.661)
H28: at (1.164, -2.647, -1.236)
H29: at (1.795, -2.391, 1.289)

Relaxed:
C1: at (0.063, 2.702, 1.217)
Si2: at (-0.517, 1.416, -0.004)
C3: at (0.428, 1.587, -1.602)
C4: at (-2.345, 1.608, -0.316)
C5: at (-0.203, -0.244, 0.878)
C6: at (-0.128, -1.563, 0.103)
N7: at (-0.012, -2.678, 1.062)
C8: at (-1.340, -1.726, -0.731)
N9: at (-2.285, -1.882, -1.380)
C10: at (1.094, -1.635, -0.828)
C11: at (2.410, -1.310, -0.135)
O12: at (3.222, -0.569, -0.617)
O13: at (2.618, -1.920, 1.037)
H14: at (-0.157, 3.707, 0.856)
H15: at (-0.430, 2.581, 2.183)
H16: at (1.139, 2.631, 1.378)
H17: at (1.488, 1.357, -1.485)
H18: at (0.019, 0.950, -2.389)
H19: at (0.344, 2.619, -1.950)
H20: at (-2.731, 0.834, -0.979)
H21: at (-2.545, 2.577, -0.779)
H22: at (-2.910, 1.566, 0.616)
H23: at (-1.006, -0.332, 1.617)
H24: at (0.725, -0.150, 1.451)
H25: at (-0.695, -2.577, 1.802)
H26: at (-0.189, -3.565, 0.603)
H27: at (0.986, -0.949, -1.661)
H28: at (1.164, -2.647, -1.236)
H29: at (1.795, -2.391, 1.289)